## Bond strengths of CC(C)c1cccc(C(N)=O)n1 (computed, isolated molecules, 298.15 K, from a machine-learned potential, ±2 kJ/mol)

bond: radicals formed, bond dissociation enthalpy (kJ/mol)
- C-C: [CH3] + C[CH]c1cccc(C(N)=O)n1, 324
- C-H: C[C](C)c1cccc(C(N)=O)n1 + [H], 363
- C-C: C[CH]C + NC(=O)c1ccc[c]n1, 413
- C-C: CC(C)c1ccc[c]n1 + N[C]=O, 417
- C-H: [CH2]C(C)c1cccc(C(N)=O)n1 + [H], 427
- C-N: CC(C)c1cccc([C]=O)n1 + [NH2], 438
- C-H: CC(C)c1c[c]cc(C(N)=O)n1 + [H], 469
- C-H: CC(C)c1[c]ccc(C(N)=O)n1 + [H], 474
- C-H: CC(C)c1cc[c]c(C(N)=O)n1 + [H], 485
- N-H: CC(C)c1cccc(C([NH])=O)n1 + [H], 485